Enthalpies of homolysis, calculated (isolated molecules, 298.15 K, some bonds left out, from a machine-learned potential, ±0.6 kcal/mol):

CC(=O)Nc1cccc(-c2ccccc2)c1CN:

bond,radicals formed,enthalpy of homolysis (kcal/mol)
C-C,[CH3] + NCc1c(N[C]=O)cccc1-c1ccccc1,87.9
C-N,C[C]=O + [NH]c1cccc(-c2ccccc2)c1CN,84.3
C-N,CC([NH])=O + NCc1[c]cccc1-c1ccccc1,112.3
C-C,CC(=O)Nc1ccc[c]c1CN + [c]1ccccc1,116.0
C-C,CC(=O)Nc1[c]c(-c2ccccc2)ccc1 + [CH2]N,97.0
C-N,[CH2]c1c(NC(C)=O)cccc1-c1ccccc1 + [NH2],77.0
C-H,[CH2]C(=O)Nc1cccc(-c2ccccc2)c1CN + [H],97.8
N-H,CC(=O)[N]c1cccc(-c2ccccc2)c1CN + [H],97.7
C-H,CC(=O)Nc1[c]ccc(-c2ccccc2)c1CN + [H],113.4
C-H,CC(=O)Nc1c[c]cc(-c2ccccc2)c1CN + [H],112.6
C-H,CC(=O)Nc1cc[c]c(-c2ccccc2)c1CN + [H],113.4
C-H,CC(=O)Nc1cccc(-c2[c]cccc2)c1CN + [H],112.1
C-H,CC(=O)Nc1cccc(-c2c[c]ccc2)c1CN + [H],112.6
C-H,CC(=O)Nc1cccc(-c2cc[c]cc2)c1CN + [H],112.9
C-H,CC(=O)Nc1cccc(-c2ccccc2)c1[CH]N + [H],86.1
N-H,CC(=O)Nc1cccc(-c2ccccc2)c1C[NH] + [H],101.6

C#Cc1cc(O)cc(Br)c1:

bond,radicals formed,enthalpy of homolysis (kcal/mol)
C-C,[C]#C + Oc1c[c]cc(Br)c1,139.2
C-O,C#Cc1c[c]cc(Br)c1 + [OH],111.5
C-Br,C#Cc1c[c]cc(O)c1 + [Br],81.7
C-H,[C]#Cc1cc(O)cc(Br)c1 + [H],131.5
C-H,C#Cc1[c]c(O)cc(Br)c1 + [H],115.2
O-H,C#Cc1cc([O])cc(Br)c1 + [H],89.3
C-H,C#Cc1cc(O)[c]c(Br)c1 + [H],115.0
C-H,C#Cc1[c]c(Br)cc(O)c1 + [H],116.3

C#CC1NC1c1ccc([N+](=O)[O-])cc1:

bond,radicals formed,enthalpy of homolysis (kcal/mol)
C-C,[C]#C + O=[N+]([O-])c1ccc(C2[CH]N2)cc1,130.9
C-C,C#CC1[CH]N1 + O=[N+]([O-])c1cc[c]cc1,111.4
C-H,[C]#CC1NC1c1ccc([N+](=O)[O-])cc1 + [H],132.0
C-H,C#C[C]1NC1c1ccc([N+](=O)[O-])cc1 + [H],98.6
N-H,C#CC1[N]C1c1ccc([N+](=O)[O-])cc1 + [H],97.5
C-H,C#CC1N[C]1c1ccc([N+](=O)[O-])cc1 + [H],96.5
C-H,C#CC1NC1c1[c]cc([N+](=O)[O-])cc1 + [H],113.6
C-H,C#CC1NC1c1c[c]c([N+](=O)[O-])cc1 + [H],115.6
C-N,C#CC1NC1c1cc[c]cc1 + O=[N+][O-],74.1

O=C(Nc1ccc2nc[nH]c2c1)c1ccccc1:

bond,radicals formed,enthalpy of homolysis (kcal/mol)
C-N,O=[C]c1ccccc1 + [NH]c1ccc2nc[nH]c2c1,82.0
C-N,[NH]C(=O)c1ccccc1 + [c]1ccc2nc[nH]c2c1,109.5
C-C,O=[C]Nc1ccc2nc[nH]c2c1 + [c]1ccccc1,100.8
N-H,O=C([N]c1ccc2nc[nH]c2c1)c1ccccc1 + [H],93.2
C-H,O=C(Nc1[c]cc2nc[nH]c2c1)c1ccccc1 + [H],113.3
C-H,O=C(Nc1c[c]c2nc[nH]c2c1)c1ccccc1 + [H],114.6
C-H,O=C(Nc1ccc2n[c][nH]c2c1)c1ccccc1 + [H],115.8
N-H,O=C(Nc1ccc2c(c1)[N]C=N2)c1ccccc1 + [H],96.8
C-H,O=C(Nc1[c]c2[nH]cnc2cc1)c1ccccc1 + [H],114.0
C-H,O=C(Nc1ccc2nc[nH]c2c1)c1[c]cccc1 + [H],110.2
C-H,O=C(Nc1ccc2nc[nH]c2c1)c1c[c]ccc1 + [H],112.8
C-H,O=C(Nc1ccc2nc[nH]c2c1)c1cc[c]cc1 + [H],112.9

COC(C)CF:

bond,radicals formed,enthalpy of homolysis (kcal/mol)
C-O,[CH3] + CC([O])CF,84.1
C-O,C[O] + C[CH]CF,85.5
C-C,CO[CH]CF + [CH3],84.9
C-C,C[CH]OC + [CH2]F,86.8
C-F,[CH2]C(C)OC + [F],113.0
C-H,[CH2]OC(C)CF + [H],95.6
C-H,CO[C](C)CF + [H],93.5
C-H,[CH2]C(CF)OC + [H],102.4
C-H,COC(C)[CH]F + [H],100.1

CC(CS)CS(C)(=O)=O:

bond,radicals formed,enthalpy of homolysis (kcal/mol)
C-C,[CH3] + CS(=O)(=O)C[CH]CS,86.7
C-C,C[CH]CS(C)(=O)=O + [CH2]S,80.6
C-S,[CH2]C(C)CS(C)(=O)=O + [SH],76.1
C-C,C[CH]CS + [CH2]S(C)(=O)=O,90.5
C-S,[CH2]C(C)CS + C[S](=O)=O,72.8
C-S,CC(CS)C[S](=O)=O + [CH3],70.8
C-H,[CH2]C(CS)CS(C)(=O)=O + [H],102.5
C-H,C[C](CS)CS(C)(=O)=O + [H],94.5
C-H,CC([CH]S)CS(C)(=O)=O + [H],95.2
S-H,CC(C[S])CS(C)(=O)=O + [H],86.6
C-H,CC([CH]S(C)(=O)=O)CS + [H],99.7

COCOC(=O)c1cccc(-c2ccccc2)c1:

bond,radicals formed,enthalpy of homolysis (kcal/mol)
C-O,[CH3] + [O]COC(=O)c1cccc(-c2ccccc2)c1,82.7
C-O,C[O] + [CH2]OC(=O)c1cccc(-c2ccccc2)c1,88.5
C-O,[CH2]OC + [O]C(=O)c1cccc(-c2ccccc2)c1,89.4
C-O,COC[O] + O=[C]c1cccc(-c2ccccc2)c1,97.0
C-C,COCO[C]=O + [c]1cccc(-c2ccccc2)c1,106.4
C-C,COCOC(=O)c1c[c]ccc1 + [c]1ccccc1,118.1
C-H,[CH2]OCOC(=O)c1cccc(-c2ccccc2)c1 + [H],97.7
C-H,CO[CH]OC(=O)c1cccc(-c2ccccc2)c1 + [H],97.9
C-H,COCOC(=O)c1[c]ccc(-c2ccccc2)c1 + [H],113.9
C-H,COCOC(=O)c1c[c]cc(-c2ccccc2)c1 + [H],112.9
C-H,COCOC(=O)c1cc[c]c(-c2ccccc2)c1 + [H],112.6
C-H,COCOC(=O)c1cccc(-c2[c]cccc2)c1 + [H],112.4
C-H,COCOC(=O)c1cccc(-c2c[c]ccc2)c1 + [H],112.7
C-H,COCOC(=O)c1cccc(-c2cc[c]cc2)c1 + [H],113.0
C-H,COCOC(=O)c1[c]c(-c2ccccc2)ccc1 + [H],113.6

C=CC=C(OC(F)(F)F)C(=O)Br:

bond,radicals formed,enthalpy of homolysis (kcal/mol)
C-C,[CH]=C + [CH]=C(OC(F)(F)F)C(=O)Br,120.0
C-O,C=CC=[C]C(=O)Br + [O]C(F)(F)F,104.7
C-O,C=CC=C([O])C(=O)Br + F[C](F)F,70.7
C-F,C=CC=C(O[C](F)F)C(=O)Br + [F],127.1
C-Br,C=CC=C([C]=O)OC(F)(F)F + [Br],68.4
C-H,[CH]=CC=C(OC(F)(F)F)C(=O)Br + [H],112.3
C-H,C=[C]C=C(OC(F)(F)F)C(=O)Br + [H],98.5
C-H,C=C[C]=C(OC(F)(F)F)C(=O)Br + [H],106.5